**Heats of reaction (computed, gas phase, 298.15 K, ±0.02 to 0.05 eV)**

| reaction | type | ΔH (eV) |
| --- | --- | --- |
| CSC1(S(=O)(=O)CN(C)C2(CCl)CC(N)CO2)CCCCC1 + O = CSC1(S(=O)(=O)CN(C)C2(CO)CC(N)CO2)CCCCC1 + Cl | exchange of chlorine for hydroxyl | 0.139 |
| CSC1(S(=O)(=O)CN(C)C2(CCl)CC(N)CO2)CCCCC1 + OO = CN(CS(=O)(=O)C1(S(C)=O)CCCCC1)C1(CCl)CC(N)CO1 + O | oxidation of the sulfur atom with hydrogen peroxide | -2.034 |
| CSC1(S(=O)(=O)CN(C)C2(CCl)CC(N)CO2)CCCCC1 + C = CCl + CSC1(S(=O)(=O)CN(C)C2(C)CC(N)CO2)CCCCC1 | exchange of groups with methane | 0.184 |
| CSC1(S(=O)(=O)CN(C)C2(CCl)CC(N)CO2)CCCCC1 + ClCl = CSC1(S(=O)(=O)CN(CCl)C2(CCl)CC(N)CO2)CCCCC1 + Cl | chlorination of a saturated carbon | -1.265 |
| NCC(N)CF + ClCl = NCC(N)C(F)Cl + Cl | chlorination of a saturated carbon | -1.374 |
| NCC(N)CF + C = CCN + NCCF | exchange of groups with methane | 0.278 |
| NCC(N)CF + ClCl = NC(Cl)C(N)CF + Cl | chlorination of a saturated carbon | -1.579 |
| NCC(N)CF + C = CC(N)CN + CF | exchange of groups with methane | 0.248 |
| CCc1ccncc1OC + O[N+](=O)[O-] = CCc1cc([N+](=O)[O-])ncc1OC + O | nitration of the aromatic ring with nitric acid | -1.306 |
| CCc1ccncc1OC + ClCl = CCc1ccncc1OCCl + Cl | chlorination of a saturated carbon | -1.285 |
| CCc1ccncc1OC + C = CC + COc1cnccc1C | exchange of groups with methane | 0.100 |
| CCc1ccncc1OC + O[N+](=O)[O-] = CCc1c(OC)cncc1[N+](=O)[O-] + O | nitration of the aromatic ring with nitric acid | -1.150 |
| CCc1ccncc1OC + ClCl = COc1cnccc1CCCl + Cl | chlorination of a saturated carbon | -1.243 |
| CCc1ccncc1OC + ClCl = CCc1ccnc(Cl)c1OC + Cl | chlorination of the aromatic ring | -1.218 |
| CCc1ccncc1OC + ClCl = CCc1c(Cl)cncc1OC + Cl | chlorination of the aromatic ring | -1.257 |